# Conformers, calculated (gas phase, atoms numbered as in the SMILES, hydrogens last, ±0.1 kcal/mol)

## OB(O)[C@@H]1NC[C@@H]2[C@H]1[C@H](OC(F)(F)F)CN2CNc1ccccc1

conformer: shape | ΔE (kcal/mol)
1: H25-O1-B2-O3 179°; O1-B2-O3-H26 -178°; O1-B2-C4-N5 0°; C8-C9-O10-C11 160°; C9-O10-C11-F12 -65°; hydrogen bond O1-H···N5 2.13 Å; hydrogen bond O3-H···O10 2.29 Å | 0.00
2: H25-O1-B2-O3 1°; O1-B2-O3-H26 176°; O1-B2-C4-N5 18°; C8-C9-O10-C11 165°; C9-O10-C11-F12 -58°; hydrogen bond O3-H···O10 2.17 Å | 1.44
3: H25-O1-B2-O3 -175°; O1-B2-O3-H26 175°; O1-B2-C4-N5 167°; C8-C9-O10-C11 173°; C9-O10-C11-F12 -173°; hydrogen bond O1-H···O10 2.09 Å | 2.44

## O=C(NC(F)(F)F)c1nn[nH]n1

1: O1-C2-N3-C4 0°; C2-N3-C4-F5 62°; O1-C2-C8-N9 -179° | 0.00
2: O1-C2-N3-C4 0°; C2-N3-C4-F5 -60°; O1-C2-C8-N9 2° | 1.73
3: O1-C2-N3-C4 -162°; C2-N3-C4-F5 151°; O1-C2-C8-N9 -146° | 5.57
4: O1-C2-N3-C4 -178°; C2-N3-C4-F5 179°; O1-C2-C8-N9 -1° | 6.53

## FC(F)C/C=C\c1ccc(C(F)(F)F)cc1

1: F1-C2-C4-C5 -61°; C2-C4-C5-C6 117°; C5-C6-C7-C8 134°; C9-C10-C11-F12 140° | 0.00
2: F1-C2-C4-C5 -67°; C2-C4-C5-C6 115°; C5-C6-C7-C8 -45°; C9-C10-C11-F12 17° | 0.02
3: F1-C2-C4-C5 -179°; C2-C4-C5-C6 -133°; C5-C6-C7-C8 138°; C9-C10-C11-F12 -74° | 0.07
4: F1-C2-C4-C5 62°; C2-C4-C5-C6 132°; C5-C6-C7-C8 42°; C9-C10-C11-F12 110° | 0.08
5: F1-C2-C4-C5 -180°; C2-C4-C5-C6 135°; C5-C6-C7-C8 43°; C9-C10-C11-F12 77° | 0.08

## CN[C@@H]1CSCc2nnncc21

conformer: shape; ΔE (kcal/mol)
1: C1-N2-C3-C4 -65°; 0.00
2: C1-N2-C3-C4 55°; 1.22
3: C1-N2-C3-C4 75°; 2.25
4: C1-N2-C3-C4 -166°; 2.36
5: C1-N2-C3-C4 -71°; 2.64

## C(=N/C1CCCCC1)/[C@@]12NCNC[C@@H]1CCCO2

conformer: shape | ΔE (kcal/mol)
1: C1-N2-C3-C4 79°; N2-C1-C9-N10 30°; N2 on C3 equatorial; C1 on C9 axial; O18 on C9 equatorial; C15 on C14 axial; C1 on C9 equatorial; N10 on C9 axial; C13 on C14 equatorial | 0.00
2: C1-N2-C3-C4 161°; N2-C1-C9-N10 -148°; N2 on C3 equatorial; C1 on C9 axial; O18 on C9 equatorial; C15 on C14 axial; C1 on C9 equatorial; N10 on C9 axial; C13 on C14 equatorial | 0.80
3: C1-N2-C3-C4 -132°; N2-C1-C9-N10 65° | 2.32
4: C1-N2-C3-C4 -91°; N2-C1-C9-N10 53°; N2 on C3 equatorial; C1 on C9 axial; O18 on C9 equatorial; C15 on C14 axial; C1 on C9 equatorial; N10 on C9 axial; C13 on C14 equatorial | 5.49
5: C1-N2-C3-C4 -40°; N2-C1-C9-N10 -176°; N2 on C3 equatorial; C1 on C9 axial; O18 on C9 equatorial; C15 on C14 axial; C1 on C9 equatorial; N10 on C9 axial; C13 on C14 equatorial | 6.16

## C(=N\C1CCCCC1)/[C@@]12NCNC[C@@H]1CCCO2

1: C1-N2-C3-C4 120°; N2-C1-C9-N10 -110° | 0.00
2: C1-N2-C3-C4 119°; N2-C1-C9-N10 -1° | 1.92
3: C1-N2-C3-C4 122°; N2-C1-C9-N10 -100° | 2.62
4: C1-N2-C3-C4 119°; N2-C1-C9-N10 -110° | 2.66